## Computed interaction energies (isolated molecules, molecules kept rigid in the shapes that they have in contact, zero with the same shapes far apart, from a machine-learned potential, ±0.4 kJ/mol)

### COCCC=S and ClC(Cl)Cl, S···Cl

distance (Å): interaction energy (kJ/mol)
- 3.27: -18.5
- 3.47: -26.5
- 3.67: -28.5
- 3.87: -27.3
- 4.07: -24.5
- 4.37: -19.6
- 4.67: -15.0
- 5.17: -9.3
- 5.67: -5.7
- 6.67: -2.3
- 7.67: -1.1
- 9.67: -0.3

### CN and BrBr, N···Br

- 2.05: -10.0
- 2.25: -39.8
- 2.45: -46.2
- 2.65: -42.9
- 2.85: -36.3
- 3.15: -26.2
- 3.45: -18.2
- 3.95: -9.8
- 4.45: -5.6
- 5.45: -1.9
- 6.45: -0.5
- 8.45: -0.1

### Cl[C@@H]1C=CC1 and O=c1cc[nH]c(=O)[nH]1, Cl···H

- 2.26: -19.4
- 2.46: -25.8
- 2.66: -27.3
- 2.86: -26.4
- 3.06: -24.4
- 3.36: -20.7
- 3.66: -16.9
- 4.16: -11.6
- 4.66: -7.9
- 5.66: -3.6
- 6.66: -1.8
- 8.66: -0.5

### O=C(F)[C@@H]1CO1 and NC=O, C···O

- 2.30: -17.3
- 2.50: -31.0
- 2.70: -34.3
- 2.90: -32.4
- 3.10: -28.4
- 3.40: -21.8
- 3.70: -16.1
- 4.20: -9.5
- 4.70: -5.7
- 5.70: -2.2
- 6.70: -0.9
- 8.70: -0.3

### CC#CC(C)=S and Cc1ccccc1, S···C

- 3.62: -19.5
- 3.82: -23.3
- 4.02: -24.3
- 4.22: -23.6
- 4.42: -22.0
- 4.72: -19.0
- 5.02: -16.0
- 5.52: -11.7
- 6.02: -8.3
- 7.02: -3.9
- 8.02: -1.8
- 10.02: -0.5

### CC1=NOCC1 and S, O···S

- 3.05: -9.4
- 3.25: -17.0
- 3.45: -18.8
- 3.65: -17.8
- 3.85: -15.7
- 4.15: -12.3
- 4.45: -9.3
- 4.95: -5.8
- 5.45: -3.7
- 6.45: -1.6
- 7.45: -0.8
- 9.45: -0.3